Calculated conformers (gas phase, atoms numbered as in the SMILES, hydrogens last, machine-learned potential, ±0.4 kJ/mol)

NCC[SiH2]O:

conformer: shape | ΔE (kJ/mol)
1: H6-N1-C2-C3 175°; N1-C2-C3-Si4 -63°; C2-C3-Si4-O5 52°; C3-Si4-O5-H14 -25°; hydrogen bond O5-H···N1 2.01 Å | 0.0
2: H6-N1-C2-C3 -70°; N1-C2-C3-Si4 66°; C2-C3-Si4-O5 -57°; C3-Si4-O5-H14 -53° | 15.7
3: H6-N1-C2-C3 -63°; N1-C2-C3-Si4 -177°; C2-C3-Si4-O5 58°; C3-Si4-O5-H14 70° | 18.0
4: H6-N1-C2-C3 57°; N1-C2-C3-Si4 -180°; C2-C3-Si4-O5 -63°; C3-Si4-O5-H14 85° | 18.8
5: H6-N1-C2-C3 179°; N1-C2-C3-Si4 176°; C2-C3-Si4-O5 178°; C3-Si4-O5-H14 70° | 19.5

CN(c1nc2c(o1)OCCCN2)[C@H]1CC[C@H]2NCCC[C@H]2C1:

1: C1-N2-C3-N4 11°; C1-N2-C13-C14 -55° | 0.0
2: C1-N2-C3-N4 -9°; C1-N2-C13-C14 -56° | 1.5
3: C1-N2-C3-N4 -11°; C1-N2-C13-C14 -60° | 1.6
4: C1-N2-C3-N4 -12°; C1-N2-C13-C14 -73° | 10.3
5: C1-N2-C3-N4 -161°; C1-N2-C13-C14 -73° | 10.6